# Calculated bond dissociation enthalpy by substituent (gas phase, 298.15 K, ±0.02 eV)

substituent	molecule	product	bond dissociation enthalpy (eV)
H	Cc1cccc(N[N+](=O)[O-])c1	Cc1[c]ccc(N[N+](=O)[O-])c1 + [H]	4.911
dimethylamino	CN(C)Cc1cccc(N[N+](=O)[O-])c1	CN(C)Cc1[c]ccc(N[N+](=O)[O-])c1 + [H]	4.915
methoxy	COCc1cccc(N[N+](=O)[O-])c1	COCc1[c]ccc(N[N+](=O)[O-])c1 + [H]	4.915
fluoro	O=[N+]([O-])Nc1cccc(CF)c1	O=[N+]([O-])Nc1cc[c]c(CF)c1 + [H]	4.916
mercapto	O=[N+]([O-])Nc1cccc(CS)c1	O=[N+]([O-])Nc1cc[c]c(CS)c1 + [H]	4.925
methoxycarbonyl	COC(=O)Cc1cccc(N[N+](=O)[O-])c1	COC(=O)Cc1[c]ccc(N[N+](=O)[O-])c1 + [H]	4.925
cyano	N#CCc1cccc(N[N+](=O)[O-])c1	N#CCc1[c]ccc(N[N+](=O)[O-])c1 + [H]	4.926
methylthio	CSCc1cccc(N[N+](=O)[O-])c1	CSCc1[c]ccc(N[N+](=O)[O-])c1 + [H]	4.935

substituent	molecule	product	bond dissociation enthalpy (eV)
acetoxy	CC(=O)OC(CS(C)(=O)=O)OC(C)=O	C[C]=O + CC(=O)OC([O])CS(C)(=O)=O	4.228
methoxy	COC(CS(C)(=O)=O)OC(C)=O	COC([O])CS(C)(=O)=O + C[C]=O	4.239
H	CC(=O)OCCS(C)(=O)=O	C[C]=O + CS(=O)(=O)CC[O]	4.336
ethynyl	C#CC(CS(C)(=O)=O)OC(C)=O	C#CC([O])CS(C)(=O)=O + C[C]=O	4.394
phenyl	CC(=O)OC(CS(C)(=O)=O)c1ccccc1	C[C]=O + CS(=O)(=O)CC([O])c1ccccc1	4.399
cyanomethyl	CC(=O)OC(CC#N)CS(C)(=O)=O	C[C]=O + CS(=O)(=O)CC([O])CC#N	4.419
fluoromethyl	CC(=O)OC(CF)CS(C)(=O)=O	C[C]=O + CS(=O)(=O)CC([O])CF	4.419

substituent	molecule	product	bond dissociation enthalpy (eV)
4-fluorophenyl	C#CBCc1ccc(F)cc1	[BH]C#C + [CH2]c1ccc(F)cc1	3.787
cyano	C#CBCC#N	[BH]C#C + [CH2]C#N	4.053
acetyl	C#CBCC(C)=O	[BH]C#C + [CH2]C(C)=O	4.103
dimethylphosphino	C#CBCP(C)C	[BH]C#C + [CH2]P(C)C	4.179
allyl	C#CBCCC=C	[BH]C#C + [CH2]CC=C	4.289
H	C#CBC	[BH]C#C + [CH3]	4.378